Bond strengths of CC(=O)C=NCN(C)C (computed, gas phase, 298.15 K, ±0.5 kcal/mol)

bond	radicals formed	bond dissociation enthalpy (kcal/mol)
C-H	CC(=O)[C]=NCN(C)C + hydrogen atom, [H]	95.9
C-H	[CH2]C(=O)C=NCN(C)C + hydrogen atom, [H]	95.7
C-H	[CH2]N(C)CN=CC(C)=O + hydrogen atom, [H]	93.4
C-C	methyl radical, [CH3] + CN(C)CN=C[C]=O	87.6
C-C	acetyl radical, C[C]=O + [CH]=NCN(C)C	82.4
C-N	C[N]CN=CC(C)=O + methyl radical, [CH3]	80.9
C-N	CC(=O)C=[N] + [CH2]N(C)C	69.5
C-H	CC(=O)C=N[CH]N(C)C + hydrogen atom, [H]	68.1
C-N	[CH2]N=CC(C)=O + C[N]C	66.2